Computed electron affinities of radicals (isolated molecules, 298.15 K, ±0.02 eV):

| radical | anion | electron affinity (eV) |
| --- | --- | --- |
| CS(=O)(=O)C(F)CC[NH] | CS(=O)(=O)C(F)CC[NH-] | 1.603 |
| COC(F)C[CH]C(C)=O | COC(F)C[CH-]C(C)=O | 1.967 |
| CS(=O)(=O)[C](F)CCN | CS(=O)(=O)[C-](F)CCN | 2.038 |
| [CH2]C(=O)CC(F)OC | [CH2-]C(=O)CC(F)OC | 2.070 |
| [CH2]C(=O)CCC(F)OC | [CH2-]C(=O)CCC(F)OC | 2.097 |
| COC(=O)[CH]C(F)OC | COC(=O)[CH-]C(F)OC | 2.226 |
| COC(F)[CH]C(C)=O | COC(F)[CH-]C(C)=O | 2.284 |
| COC(=O)[CH]C(F)S | COC(=O)[CH-]C(F)S | 2.390 |
| [CH2]S(=O)(=O)C(F)CCN | [CH2-]S(=O)(=O)C(F)CCN | 2.475 |
| COC(=O)CC(F)[S] | COC(=O)CC(F)[S-] | 2.679 |